Bonds broken and formed (calculated, gas phase, 298.15 K, bond dissociation enthalpies in kJ/mol, from a machine-learned potential, ±2 kJ/mol):

O=C1NC(=O)C(C(F)F)N1 + ammonia, N -> NC(F)F + O=C1CNC(=O)N1: ΔH 2.1 kJ/mol
  broken: C-C in O=C1NC(=O)C(C(F)F)N1 327.6, N-H in ammonia, N 448.6
  formed: C-N in NC(F)F 418.8, C-H in O=C1CNC(=O)N1 355.3